Computed conformers of COC[C@@H]1CCC=C1OC(F)(F)F (gas phase, atoms numbered as in the SMILES, hydrogens last, from a machine-learned potential, ±0.1 kcal/mol):

conformer: shape | energy above the lowest (kcal/mol)
- 1: C1-O2-C3-C4 179°; O2-C3-C4-C5 53°; C7-C8-O9-C10 -3°; C8-O9-C10-F11 -60° | 0.00
- 2: C1-O2-C3-C4 -180°; O2-C3-C4-C5 -70°; C7-C8-O9-C10 -1°; C8-O9-C10-F11 61° | 0.14
- 3: C1-O2-C3-C4 180°; O2-C3-C4-C5 -70°; C7-C8-O9-C10 141°; C8-O9-C10-F11 -168° | 1.01
- 4: C1-O2-C3-C4 102°; O2-C3-C4-C5 51°; C7-C8-O9-C10 1°; C8-O9-C10-F11 60° | 1.21